## Computed electron affinities of radicals (isolated molecules, 298.15 K, ±0.02 eV)

{"radical": "C=CC[CH]C(=O)N=C", "anion": "C=CC[CH-]C(=O)N=C", "electron_affinity_ev": 2.145}
{"radical": "C=NC(=O)[CH]Br", "anion": "C=NC(=O)[CH-]Br", "electron_affinity_ev": 2.434}
{"radical": "C=NC(=O)[CH]C#CC", "anion": "C=NC(=O)[CH-]C#CC", "electron_affinity_ev": 2.152}
{"radical": "C=NC(=O)[CH]C(=C)C", "anion": "C=NC(=O)[CH-]C(=C)C", "electron_affinity_ev": 2.075}